# Reaction thermochemistry, computed (isolated molecules, 298.15 K, ±0.6 kcal/mol)

| reaction | type | reaction enthalpy (kcal/mol) | Gibbs energy of reaction (kcal/mol) |
| --- | --- | --- | --- |
| c1noc2c1NCC2 + ClCl -> Clc1noc2c1NCC2 + Cl | chlorination of the aromatic ring | -26.4 | -26.0 |